## Conformers, calculated (gas phase, atoms numbered as in the SMILES, hydrogens last, from a machine-learned potential, ±0.1 kcal/mol)

### COC(O)(O)CCC#N

conformer	shape	relative energy (kcal/mol)
1	C1-O2-C3-O4 -180°; O2-C3-O4-H13 -13°; O2-C3-O5-H14 -70°; O2-C3-C6-C7 171°; C3-C6-C7-C8 -179°	0.00
2	C1-O2-C3-O4 -51°; O2-C3-O4-H13 -73°; O2-C3-O5-H14 9°; O2-C3-C6-C7 54°; C3-C6-C7-C8 -77°	0.22
3	C1-O2-C3-O4 -57°; O2-C3-O4-H13 -75°; O2-C3-O5-H14 7°; O2-C3-C6-C7 53°; C3-C6-C7-C8 -180°	0.25
4	C1-O2-C3-O4 -53°; O2-C3-O4-H13 100°; O2-C3-O5-H14 60°; O2-C3-C6-C7 -169°; C3-C6-C7-C8 78°	0.33
5	C1-O2-C3-O4 -49°; O2-C3-O4-H13 95°; O2-C3-O5-H14 43°; O2-C3-C6-C7 -178°; C3-C6-C7-C8 177°	0.37

### C=CCCN(C=O)Cc1ccco1

conformer	shape	relative energy (kcal/mol)
1	C1-C2-C3-C4 -108°; C2-C3-C4-N5 65°; C3-C4-N5-C6 -98°; C4-N5-C6-O7 175°; C4-N5-C8-C9 -94°	0.00
2	C1-C2-C3-C4 -120°; C2-C3-C4-N5 58°; C3-C4-N5-C6 -113°; C4-N5-C6-O7 177°; C4-N5-C8-C9 51°	1.07
3	C1-C2-C3-C4 -122°; C2-C3-C4-N5 57°; C3-C4-N5-C6 -99°; C4-N5-C6-O7 -1°; C4-N5-C8-C9 -84°	1.08
4	C1-C2-C3-C4 -113°; C2-C3-C4-N5 64°; C3-C4-N5-C6 80°; C4-N5-C6-O7 -1°; C4-N5-C8-C9 -75°	1.18
5	C1-C2-C3-C4 118°; C2-C3-C4-N5 177°; C3-C4-N5-C6 -86°; C4-N5-C6-O7 170°; C4-N5-C8-C9 -75°	1.56

### CC#CC[C@H](C)OC(=O)Cc1ccco1

conformer	shape	relative energy (kcal/mol)
1	C3-C4-C5-C6 60°; C4-C5-O7-C8 -75°; C5-O7-C8-O9 -8°; O7-C8-C10-C11 -62°; C8-C10-C11-C12 121°	0.00
2	C3-C4-C5-C6 -64°; C4-C5-O7-C8 -82°; C5-O7-C8-O9 -3°; O7-C8-C10-C11 -51°; C8-C10-C11-C12 120°	0.44
3	C3-C4-C5-C6 60°; C4-C5-O7-C8 -74°; C5-O7-C8-O9 -6°; O7-C8-C10-C11 -67°; C8-C10-C11-C12 -83°	0.45
4	C3-C4-C5-C6 -64°; C4-C5-O7-C8 -80°; C5-O7-C8-O9 0°; O7-C8-C10-C11 -137°; C8-C10-C11-C12 -113°	0.79
5	C3-C4-C5-C6 58°; C4-C5-O7-C8 -77°; C5-O7-C8-O9 -5°; O7-C8-C10-C11 -83°; C8-C10-C11-C12 73°	0.88

### C=C[C@H](CC#N)N/C=C/N(C)C

conformer	shape	relative energy (kcal/mol)
1	C1-C2-C3-C4 -121°; C2-C3-C4-C5 -63°; C2-C3-N7-C8 -65°; C3-N7-C8-C9 128°; C8-C9-N10-C11 9°	0.00
2	C1-C2-C3-C4 -113°; C2-C3-C4-C5 73°; C2-C3-N7-C8 -160°; C3-N7-C8-C9 -4°; C8-C9-N10-C11 3°	0.24
3	C1-C2-C3-C4 -1°; C2-C3-C4-C5 72°; C2-C3-N7-C8 -169°; C3-N7-C8-C9 18°; C8-C9-N10-C11 137°	0.82
4	C1-C2-C3-C4 -3°; C2-C3-C4-C5 -67°; C2-C3-N7-C8 -168°; C3-N7-C8-C9 17°; C8-C9-N10-C11 -135°	0.83
5	C1-C2-C3-C4 -113°; C2-C3-C4-C5 66°; C2-C3-N7-C8 -166°; C3-N7-C8-C9 116°; C8-C9-N10-C11 -137°	1.25

### C=C[C@H](CC#N)N/C=C\N(C)C

conformer	shape	relative energy (kcal/mol)
1	C1-C2-C3-C4 -110°; C2-C3-C4-C5 -61°; C2-C3-N7-C8 -172°; C3-N7-C8-C9 -146°; C8-C9-N10-C11 -86°	0.00
2	C1-C2-C3-C4 -117°; C2-C3-C4-C5 -59°; C2-C3-N7-C8 -64°; C3-N7-C8-C9 -150°; C8-C9-N10-C11 -83°	0.07
3	C1-C2-C3-C4 1°; C2-C3-C4-C5 66°; C2-C3-N7-C8 -78°; C3-N7-C8-C9 146°; C8-C9-N10-C11 86°	0.63
4	C1-C2-C3-C4 0°; C2-C3-C4-C5 71°; C2-C3-N7-C8 180°; C3-N7-C8-C9 34°; C8-C9-N10-C11 75°	0.79
5	C1-C2-C3-C4 104°; C2-C3-C4-C5 -63°; C2-C3-N7-C8 -165°; C3-N7-C8-C9 153°; C8-C9-N10-C11 79°	1.29

### C=CC(F)(F)[C@]1(N(C)c2nnsn2)Cc2nsnc21

conformer	shape	relative energy (kcal/mol)
1	C1-C2-C3-F4 126°; C2-C3-C6-N7 59°; C3-C6-N7-C8 79°; C6-N7-C9-N10 -17°	0.00
2	C1-C2-C3-F4 125°; C2-C3-C6-N7 59°; C3-C6-N7-C8 78°; C6-N7-C9-N10 170°	0.80
3	C1-C2-C3-F4 130°; C2-C3-C6-N7 -176°; C3-C6-N7-C8 79°; C6-N7-C9-N10 -19°	0.95
4	C1-C2-C3-F4 -6°; C2-C3-C6-N7 -63°; C3-C6-N7-C8 86°; C6-N7-C9-N10 -17°	1.05
5	C1-C2-C3-F4 -140°; C2-C3-C6-N7 175°; C3-C6-N7-C8 78°; C6-N7-C9-N10 -20°	1.09